## Geometry and vibrations (calculated, isolated molecules, Å, at the energy minimum)

### C=CN1C[C@H](C=O)C[C@H]2[C@H]1CN[C@H]([N+](=O)[O-])N2C, C11H18N4O3

Harmonic vibrations (cm^-1): 31, 45, 59, 75, 108, 127, 136, 153, 184, 196, 211, 239, 286, 313, 326, 336, 365, 380, 389, 417, 430, 459, 501, 525, 554, 570, 625, 655, 715, 721, 792, 812, 845, 855, 860, 869, 886, 922, 946, 973, 983, 999, 1027, 1041, 1063, 1080, 1124, 1146, 1153, 1156, 1166, 1178, 1204, 1208, 1237, 1263, 1273, 1281, 1300, 1306, 1319, 1325, 1328, 1355, 1367, 1381, 1385, 1391, 1406, 1408, 1422, 1433, 1446, 1469, 1472, 1494, 1504, 1512, 1516, 1521, 1529, 1611, 1676, 1780, 2915, 2943, 2954, 2987, 3005, 3016, 3018, 3053, 3086, 3098, 3106, 3108, 3113, 3146, 3176, 3208, 3266, 3567
Zero-point energy: 190.0 kcal/mol
Entropy at 298.15 K (vibrations below 60 cm^-1 counted as 60): 547.6 J/(mol K)
Rotational constants (GHz): 0.583, 0.320, 0.247

36
C=CN1C[C@H](C=O)C[C@H]2[C@H]1CN[C@H]([N+](=O)[O-])N2C C11H18N4O3
N -1.3464 0.8945 0.2020
N -0.1535 -2.5492 1.0390
H -0.3962 -3.2325 1.7418
C 1.8359 -1.9650 -1.2206
C 1.2384 -2.2821 1.0576
C 0.5402 2.1649 -0.7203
H 0.8905 -2.2564 -1.6896
H -2.9953 0.0696 1.1721
C -3.6901 1.5436 -0.1258
C -2.7220 0.8005 0.4258
O 1.6798 3.0637 -2.6365
H -0.8920 -0.8658 2.1295
H 1.0666 0.3282 1.1235
H 2.4467 -2.8582 -1.1033
H -1.2353 1.5691 -1.7983
H -3.5148 2.2893 -0.8848
C 0.8844 3.2165 -1.7426
N 1.6745 -1.3457 0.0902
C 0.8820 -0.1153 0.1384
H -0.8624 -0.8347 -0.9175
C 1.3294 0.8858 -0.9078
H 1.7977 -3.2115 0.9691
C -0.9991 -1.3652 1.1573
H 0.3417 4.1743 -1.6338
C -0.6289 -0.3776 0.0563
O 2.6514 -1.0419 2.5896
H -4.7050 1.4044 0.2115
N 1.6871 -1.7712 2.4919
C -0.9594 1.8891 -0.7809
H -1.5087 2.8048 -0.5636
H 0.7499 2.5997 0.2641
O 1.0314 -2.2110 3.4269
H 2.3682 -1.2875 -1.8813
H 2.4007 1.0670 -0.8231
H -2.0274 -1.7028 1.0577
H 1.1402 0.5082 -1.9145

### C=CN1C[C@H](C=O)C[C@H]2[C@@H]1CN[C@H]([N+](=O)[O-])N2C, C11H18N4O3

Harmonic vibrations (cm^-1): 49, 56, 66, 78, 98, 128, 154, 172, 193, 197, 224, 241, 261, 282, 296, 332, 348, 366, 405, 422, 430, 437, 504, 527, 593, 605, 638, 702, 714, 731, 789, 829, 833, 852, 863, 882, 923, 942, 952, 974, 996, 1008, 1023, 1042, 1053, 1066, 1089, 1139, 1147, 1159, 1165, 1170, 1195, 1207, 1230, 1252, 1276, 1280, 1292, 1311, 1320, 1337, 1343, 1352, 1368, 1381, 1383, 1386, 1401, 1407, 1414, 1425, 1434, 1466, 1469, 1490, 1500, 1505, 1510, 1516, 1520, 1628, 1680, 1780, 2916, 2956, 2999, 3007, 3031, 3035, 3044, 3053, 3062, 3079, 3096, 3107, 3111, 3135, 3160, 3177, 3266, 3498
Zero-point energy: 190.0 kcal/mol
Entropy at 298.15 K (vibrations below 60 cm^-1 counted as 60): 546.4 J/(mol K)
Rotational constants (GHz): 0.637, 0.293, 0.225

36
C=CN1C[C@H](C=O)C[C@H]2[C@@H]1CN[C@H]([N+](=O)[O-])N2C C11H18N4O3
H 3.3754 1.6261 -2.3655
H 2.3291 0.9896 -0.0048
N 0.8327 0.8590 -1.5042
C -0.2671 0.9428 1.1566
N -1.8233 -0.9232 0.4293
C -0.0020 -0.2512 -1.0512
C -1.0190 -2.0349 0.8855
H -1.6694 0.9294 -0.4558
H -3.6109 -1.3144 1.4502
H -0.6388 -2.8760 -0.8671
O -2.4718 -3.7484 0.2322
H -0.5882 -0.5804 -1.9130
C 1.3051 2.8466 1.6461
O -2.1736 -3.4365 2.3600
H -2.4653 -0.3516 2.3954
N -0.0914 -2.5226 -0.0882
O 1.2576 2.5968 2.8251
C 2.7460 1.0486 -3.0245
H 1.4482 -1.1743 0.2830
C 0.5541 2.0842 0.5848
C 1.5378 1.5930 -0.4741
H -0.9823 1.3310 1.8804
C -2.8540 -0.5356 1.3876
C 1.5277 0.6098 -2.6832
H 0.3942 0.2705 1.7070
H 0.9588 0.0120 -3.3859
H -3.3339 0.3716 1.0260
C -0.9886 0.2168 0.0176
H 2.0231 2.4468 -0.9474
H -0.5133 -1.8565 1.8395
H 3.1205 0.8312 -4.0116
C 0.7949 -1.4562 -0.5446
N -1.9695 -3.1800 1.1851
H 1.4328 -1.8478 -1.3355
H -0.1085 2.8057 0.0908
H 1.9332 3.6779 1.2745